Calculated bond dissociation enthalpy by substituent (gas phase, 298.15 K, machine-learned potential, ±2 kJ/mol):

substituent: molecule, product, bond dissociation enthalpy (kJ/mol)
cyanomethyl: CS(=O)(=O)C(=O)CCC(=O)CC#N, [CH2]CC(=O)S(C)(=O)=O + N#CC[C]=O, 368
methoxy: COC(=O)CCC(=O)S(C)(=O)=O, CO[C]=O + [CH2]CC(=O)S(C)(=O)=O, 395
dimethylamino: CN(C)C(=O)CCC(=O)S(C)(=O)=O, CN(C)[C]=O + [CH2]CC(=O)S(C)(=O)=O, 365
methylthio: CSC(=O)CCC(=O)S(C)(=O)=O, CS[C]=O + [CH2]CC(=O)S(C)(=O)=O, 349
H: CS(=O)(=O)C(=O)CCC=O, [CH2]CC(=O)S(C)(=O)=O + [CH]=O, 352
cyclobutyl: CS(=O)(=O)C(=O)CCC(=O)C1CCC1, [CH2]CC(=O)S(C)(=O)=O + O=[C]C1CCC1, 357
carboxy: CS(=O)(=O)C(=O)CCC(=O)C(=O)O, [CH2]CC(=O)S(C)(=O)=O + O=[C]C(=O)O, 369

ethyl: CCCC(=O)COP(=O)(O)O, CC[CH]C(=O)COP(=O)(O)O + [H], 385
methylthio: CSCC(=O)COP(=O)(O)O, CS[CH]C(=O)COP(=O)(O)O + [H], 349
H: CC(=O)COP(=O)(O)O, [CH2]C(=O)COP(=O)(O)O + [H], 405
methoxycarbonyl: COC(=O)CC(=O)COP(=O)(O)O, COC(=O)[CH]C(=O)COP(=O)(O)O + [H], 393
methyl: CCC(=O)COP(=O)(O)O, C[CH]C(=O)COP(=O)(O)O + [H], 381
hydroxy: O=C(CO)COP(=O)(O)O, O=C([CH]O)COP(=O)(O)O + [H], 335
methoxy: COCC(=O)COP(=O)(O)O, CO[CH]C(=O)COP(=O)(O)O + [H], 348

acetoxy: CC(=O)ON1CCOC(N(C)C)C1, CC(=O)ON1[CH]C(N(C)C)OCC1 + [H], 398
carboxy: CN(C)C1CN(C(=O)O)CCO1, CN(C)C1[CH]N(C(=O)O)CCO1 + [H], 390
methylsulfonyl: CN(C)C1CN(S(C)(=O)=O)CCO1, CN(C)C1[CH]N(S(C)(=O)=O)CCO1 + [H], 389
ethyl: CCN1CCOC(N(C)C)C1, CCN1[CH]C(N(C)C)OCC1 + [H], 384
aminomethyl: CN(C)C1CN(CN)CCO1, CN(C)C1[CH]N(CN)CCO1 + [H], 385
nitro: CN(C)C1CN([N+](=O)[O-])CCO1, CN(C)C1[CH]N([N+](=O)[O-])CCO1 + [H], 389
tert-butyl: CN(C)C1CN(C(C)(C)C)CCO1, CN(C)C1[CH]N(C(C)(C)C)CCO1 + [H], 380
fluoro: CN(C)C1CN(F)CCO1, CN(C)C1[CH]N(F)CCO1 + [H], 415
phenyl: CN(C)C1CN(c2ccccc2)CCO1, CN(C)C1[CH]N(c2ccccc2)CCO1 + [H], 377
isopropyl: CC(C)N1CCOC(N(C)C)C1, CC(C)N1[CH]C(N(C)C)OCC1 + [H], 379
methoxy: CON1CCOC(N(C)C)C1, CON1[CH]C(N(C)C)OCC1 + [H], 398
trifluoromethyl: CN(C)C1CN(C(F)(F)F)CCO1, CN(C)C1[CH]N(C(F)(F)F)CCO1 + [H], 398
carbamoyl: CN(C)C1CN(C(N)=O)CCO1, CN(C)C1[CH]N(C(N)=O)CCO1 + [H], 388
vinyl: C=CN1CCOC(N(C)C)C1, C=CN1[CH]C(N(C)C)OCC1 + [H], 379
methyl: CN1CCOC(N(C)C)C1, CN1[CH]C(N(C)C)OCC1 + [H], 394
benzyl: CN(C)C1CN(Cc2ccccc2)CCO1, CN(C)C1[CH]N(Cc2ccccc2)CCO1 + [H], 387
cyclopropyl: CN(C)C1CN(C2CC2)CCO1, CN(C)C1[CH]N(C2CC2)CCO1 + [H], 386
hydroxymethyl: CN(C)C1CN(CO)CCO1, CN(C)C1[CH]N(CO)CCO1 + [H], 389
formyl: CN(C)C1CN(C=O)CCO1, CN(C)C1[CH]N(C=O)CCO1 + [H], 389
methoxycarbonyl: COC(=O)N1CCOC(N(C)C)C1, COC(=O)N1[CH]C(N(C)C)OCC1 + [H], 389
H: CN(C)C1CNCCO1, CN(C)C1[CH]NCCO1 + [H], 383
mercapto: CN(C)C1CN(S)CCO1, CN(C)C1[CH]N(S)CCO1 + [H], 391
cyano: CN(C)C1CN(C#N)CCO1, CN(C)C1[CH]N(C#N)CCO1 + [H], 396
acetyl: CC(=O)N1CCOC(N(C)C)C1, CC(=O)N1[CH]C(N(C)C)OCC1 + [H], 384
amino: CN(C)C1CN(N)CCO1, CN(C)C1[CH]N(N)CCO1 + [H], 388
ethynyl: C#CN1CCOC(N(C)C)C1, C#CN1[CH]C(N(C)C)OCC1 + [H], 390
acetamido: CC(=O)NN1CCOC(N(C)C)C1, CC(=O)NN1[CH]C(N(C)C)OCC1 + [H], 392
methylthio: CSN1CCOC(N(C)C)C1, CSN1[CH]C(N(C)C)OCC1 + [H], 388
dimethylamino: CN(C)C1CN(N(C)C)CCO1, CN(C)C1[CH]N(N(C)C)CCO1 + [H], 384